Calculated positions (Å) and forces (eV/Å, ±0.009), distorted molecules. Atoms in the order of the SMILES, hydrogens last

# C/C(N)=C\c1ccc(F)cc1

Energy above the relaxed shape: 0.545 eV

{"atoms": ["C", "C", "N", "C", "C", "C", "C", "C", "F", "C", "C", "H", "H", "H", "H", "H", "H", "H", "H", "H", "H"],
 "positions": [[0.53, 1.894, -1.414], [-0.282, 2.004, -0.16], [-0.776, 3.293, 0.063], [-0.567, 0.99, 0.676], [-0.229, -0.364, 0.61], [0.164, -1.191, 1.589], [0.477, -2.539, 1.468], [0.379, -3.129, 0.222], [0.681, -4.434, 0.094], [-0.037, -2.424, -0.891], [-0.353, -1.077, -0.748], [-0.107, 1.953, -2.297], [1.235, 2.726, -1.467], [1.092, 0.966, -1.445], [-1.165, 3.435, 0.981], [-0.134, 4.029, -0.184], [-1.087, 1.233, 1.598], [0.242, -0.715, 2.558], [0.795, -3.126, 2.317], [-0.126, -2.928, -1.841], [-0.716, -0.53, -1.605]],
 "forces": [[0.048, -0.007, 0.059], [0.08, 0.031, -0.164], [-0.06, -0.086, 0.01], [-0.514, 1.983, 1.263], [-0.244, -3.422, -6.413], [0.386, 0.192, 2.482], [0.003, -0.54, -0.662], [0.205, -0.092, 0.91], [-0.019, 0.026, -0.067], [-0.254, 0.933, -0.171], [0.39, 0.768, 2.375], [-0.01, -0.009, 0.006], [-0.002, -0.004, -0.005], [-0.012, 0.003, -0.006], [0.003, -0.004, -0.001], [-0.009, -0.018, -0.026], [-0.065, 0.379, 0.05], [0.13, -0.267, 0.348], [-0.01, 0.044, -0.007], [-0.019, 0.008, -0.041], [-0.029, 0.082, 0.059]]}

# CS(=O)(=O)C(=O)C=O

Energy above the relaxed shape: 0.444 eV

{"atoms": ["C", "S", "O", "O", "C", "O", "C", "O", "H", "H", "H", "H"],
 "positions": [[0.067, 1.124, -1.531], [-0.559, 0.644, 0.045], [-1.913, 0.211, -0.103], [-0.185, 1.626, 1.014], [0.446, -0.851, 0.386], [1.352, -1.281, -0.471], [0.183, -1.566, 1.71], [-0.645, -1.191, 2.492], [-0.497, 2.017, -1.789], [-0.118, 0.331, -2.248], [1.125, 1.347, -1.446], [0.826, -2.448, 1.859]],
 "forces": [[-0.012, -0.022, 0.029], [0.233, -0.081, -0.277], [0.102, -0.046, 0.069], [0.0, -0.129, 0.008], [3.835, -1.762, -3.691], [-4.433, 2.075, 4.229], [0.33, -0.17, -0.298], [-0.004, 0.081, -0.093], [-0.02, 0.029, 0.001], [0.006, -0.006, 0.015], [-0.003, -0.009, 0.01], [-0.034, 0.039, -0.002]]}

# C=C/C=C\C=C\c1ccccc1

Energy above the relaxed shape: 10.349 eV

{"atoms": ["C", "C", "C", "C", "C", "C", "C", "C", "C", "C", "C", "C", "H", "H", "H", "H", "H", "H", "H", "H", "H", "H", "H", "H"],
 "positions": [[-3.726, 1.685, 2.979], [-2.811, 0.961, 2.237], [-3.439, 0.696, 0.771], [-2.275, 0.524, -0.231], [-1.032, 0.227, -0.165], [-0.143, -0.402, -1.043], [1.268, -0.444, -1.12], [1.954, -0.405, 0.154], [3.188, -0.534, 0.136], [4.177, -0.904, -0.99], [3.383, -1.214, -2.293], [1.759, -0.976, -2.263], [-3.524, 1.791, 4.049], [-4.905, 1.654, 2.874], [-1.715, 1.13, 2.309], [-4.236, 0.926, 0.565], [-2.717, 0.111, -1.101], [-0.394, 0.323, 0.799], [-0.698, -0.566, -1.962], [1.755, 0.07, 1.193], [4.0, -0.448, 0.917], [5.151, -1.189, -1.079], [3.612, -1.562, -3.159], [1.339, -1.119, -3.041]],
 "forces": [[-1.196, -2.31, 1.84], [-3.778, 2.49, -3.45], [22.964, -3.838, 4.608], [-11.184, -0.14, 1.275], [10.393, -1.906, 4.192], [-4.248, 2.159, -1.689], [-2.08, -1.58, 2.33], [-5.037, 2.873, 1.034], [14.393, -2.185, -1.099], [-9.216, -0.722, -5.14], [-4.317, 3.839, 9.349], [12.149, 1.645, 9.852], [0.374, 0.872, -0.254], [2.64, 0.041, -0.62], [-1.003, -0.816, 0.303], [-15.014, 3.91, -3.927], [-0.478, 0.409, -1.647], [-1.559, 0.635, -0.887], [0.414, -0.512, -0.584], [-1.428, -1.009, -2.102], [-2.17, 0.334, 0.561], [2.609, -0.216, 0.921], [2.566, -2.184, -5.207], [-5.794, -1.791, -9.659]]}

# C=C/C=C\S[C@H](C=C)C(=O)OC

Energy above the relaxed shape: 0.226 eV

{"atoms": ["C", "C", "C", "C", "S", "C", "C", "C", "C", "O", "O", "C", "H", "H", "H", "H", "H", "H", "H", "H", "H", "H", "H", "H"],
 "positions": [[-0.063, 0.609, -4.756], [0.182, 0.586, -3.463], [-0.772, 0.061, -2.489], [-0.641, 0.117, -1.139], [0.686, 0.953, -0.369], [0.818, -0.106, 1.16], [1.099, -1.506, 0.85], [2.309, -2.075, 1.115], [-0.411, 0.066, 1.977], [-1.43, -0.564, 1.869], [-0.299, 1.104, 2.841], [-1.479, 1.392, 3.616], [0.703, 1.008, -5.473], [-0.968, 0.224, -5.231], [1.107, 0.968, -3.06], [-1.636, -0.424, -2.921], [-1.423, -0.33, -0.529], [1.662, 0.389, 1.668], [0.292, -2.048, 0.365], [2.509, -3.139, 0.89], [3.108, -1.531, 1.556], [-1.762, 0.514, 4.185], [-1.236, 2.199, 4.254], [-2.298, 1.617, 2.921]],
 "forces": [[0.758, 0.384, -2.472], [-0.325, -0.159, 1.519], [0.401, 0.069, 0.261], [-0.374, -0.145, -1.149], [-0.36, -0.457, 0.564], [0.949, 1.329, -0.111], [1.596, -1.326, -0.031], [-1.768, -0.728, -0.764], [-0.848, 1.198, 0.752], [-0.046, -0.466, -0.169], [0.313, -0.228, -0.043], [-0.355, -1.079, -1.299], [-0.834, -0.414, 0.829], [0.169, 0.119, 0.425], [0.182, 0.1, -0.094], [-0.21, -0.039, 0.176], [0.288, 0.203, 0.151], [-0.329, -0.346, -0.05], [0.207, -0.126, 0.168], [-0.241, 0.8, 0.062], [0.413, 0.472, 0.339], [-0.014, -0.083, 0.139], [0.247, 0.784, 0.447], [0.181, 0.138, 0.349]]}